**Conformers of CP(C)[C@@H]1C[C@@H](B(O)O)C[C@@H]2C[C@@]21N (calculated, isolated molecules, atoms numbered as in the SMILES, hydrogens last, ±0.1 kcal/mol)**

conformer: shape | energy above the lowest (kcal/mol)
- 1: C1-P2-C4-C5 -79°; C5-C6-B7-O8 93°; C6-B7-O8-H25 -177°; C6-B7-O9-H26 -4°; C12-C13-N14-H32 28° | 0.00
- 2: C1-P2-C4-C5 -57°; C5-C6-B7-O8 129°; C6-B7-O8-H25 178°; C6-B7-O9-H26 1°; C12-C13-N14-H32 144° | 0.87
- 3: C1-P2-C4-C5 -178°; C5-C6-B7-O8 -167°; C6-B7-O8-H25 3°; C6-B7-O9-H26 -2°; C12-C13-N14-H32 154° | 1.41
- 4: C1-P2-C4-C5 -76°; C5-C6-B7-O8 -6°; C6-B7-O8-H25 -179°; C6-B7-O9-H26 179°; C12-C13-N14-H32 147° | 3.04
- 5: C1-P2-C4-C5 -176°; C5-C6-B7-O8 -171°; C6-B7-O8-H25 -179°; C6-B7-O9-H26 179°; C12-C13-N14-H32 147° | 3.14